Relaxed molecules: calculated positions (Å); atoms in the order of the SMILES, hydrogens last

C#C[C@@H](Br)Cc1ccc(C#N)cc1:

21
C#C[C@@H](Br)Cc1ccc(C#N)cc1
C -0.691 2.207 -2.474
C -0.108 2.324 -1.427
C 0.572 2.429 -0.150
Br 0.693 4.318 0.369
C -0.124 1.649 0.970
C -0.088 0.172 0.692
C 1.036 -0.577 1.044
C 1.106 -1.933 0.759
C 0.038 -2.555 0.112
C 0.103 -3.956 -0.189
N 0.157 -5.087 -0.434
C -1.094 -1.818 -0.242
C -1.149 -0.463 0.048
H -1.194 2.111 -3.404
H 1.607 2.112 -0.247
H 0.387 1.871 1.904
H -1.151 2.003 1.054
H 1.862 -0.097 1.551
H 1.976 -2.511 1.035
H -1.917 -2.310 -0.740
H -2.022 0.110 -0.232

C3 [C@@H]: H15, Br4, C5 clockwise seen from C2

CSCOCOCCF:

20
CSCOCOCCF
C 0.319 3.721 0.596
S -0.572 2.750 -0.633
C -0.778 1.242 0.332
O 0.431 0.565 0.615
C 0.972 -0.091 -0.501
O 0.189 -1.167 -0.926
C 0.149 -2.227 0.012
C -0.691 -3.313 -0.612
F -0.758 -4.379 0.271
H 1.210 3.189 0.920
H 0.609 4.654 0.123
H -0.319 3.936 1.451
H -1.215 1.487 1.296
H -1.462 0.607 -0.233
H 1.042 0.585 -1.351
H 1.960 -0.430 -0.181
H -0.293 -1.902 0.955
H 1.159 -2.599 0.211
H -0.249 -3.664 -1.542
H -1.703 -2.960 -0.801

O/C=C/CF:

10
O/C=C/CF
O -1.529 -1.640 -0.687
C -0.390 -0.949 -0.445
C -0.289 0.220 0.186
C 1.029 0.864 0.397
F 1.136 2.031 -0.363
H -2.276 -1.143 -0.344
H 0.475 -1.471 -0.830
H -1.172 0.728 0.554
H 1.177 1.160 1.435
H 1.840 0.202 0.095

C2=C3 E: O1 and C4 on opposite sides

O=C(/C=C\[SiH3])OCS:

16
O=C(/C=C\[SiH3])OCS
O -0.023 0.507 -0.711
C 0.309 -0.484 -0.099
C -0.368 -0.975 1.115
C -1.424 -0.311 1.605
Si -2.171 1.253 0.879
O 1.336 -1.270 -0.456
C 2.043 -0.841 -1.624
S 3.175 0.523 -1.333
H 0.030 -1.873 1.567
H -1.879 -0.722 2.499
H -1.224 2.378 0.903
H -3.299 1.589 1.776
H -2.714 1.026 -0.469
H 2.644 -1.693 -1.919
H 1.334 -0.580 -2.402
H 2.233 1.472 -1.331

C3=C4 Z: C2 and Si5 on the same side

CC#Cc1cccc(/C=C\C(F)F)c1:

24
CC#Cc1cccc(/C=C\C(F)F)c1
C 4.985 -0.016 -1.688
C 3.601 0.202 -1.278
C 2.456 0.384 -0.939
C 1.100 0.598 -0.540
C 0.344 1.630 -1.108
C -0.966 1.835 -0.703
C -1.546 1.014 0.258
C -0.814 -0.036 0.821
C -1.381 -0.937 1.836
C -2.628 -1.421 1.878
C -3.667 -1.187 0.841
F -4.530 -0.197 1.225
F -4.416 -2.313 0.698
C 0.513 -0.219 0.429
H 5.036 -0.281 -2.742
H 5.433 -0.822 -1.111
H 5.577 0.884 -1.535
H 0.797 2.268 -1.853
H -1.538 2.648 -1.127
H -2.554 1.211 0.596
H -0.698 -1.249 2.617
H -2.933 -2.068 2.689
H -3.268 -0.919 -0.135
H 1.098 -1.015 0.871

C9=C10 Z: C8 and C11 on the same side

CO[C@@H](CN)C[C@@H]1CO1:

22
CO[C@@H](CN)C[C@@H]1CO1
C 1.991 0.957 2.060
O 1.039 1.206 1.049
C 0.719 0.064 0.267
C -0.112 -0.949 1.056
N -1.400 -0.469 1.531
C 0.005 0.612 -0.959
C -0.443 -0.455 -1.910
C -1.627 -0.280 -2.746
O -1.676 -1.117 -1.586
H 1.595 0.319 2.854
H 2.259 1.919 2.486
H 2.888 0.486 1.645
H 1.653 -0.428 -0.045
H 0.473 -1.289 1.911
H -0.282 -1.827 0.432
H -2.037 -0.386 0.750
H -1.295 0.452 1.937
H 0.681 1.298 -1.471
H -0.861 1.190 -0.637
H 0.323 -1.137 -2.268
H -2.191 0.641 -2.665
H -1.706 -0.806 -3.688

C3 [C@@H]: H13, C4, C6 clockwise seen from O2

C=C(C)C[C@@H](CN)c1ccc(C#N)cc1:

31
C=C(C)C[C@@H](CN)c1ccc(C#N)cc1
C -1.932 1.622 1.723
C -1.609 0.327 1.725
C -0.964 -0.328 2.910
C -1.868 -0.546 0.529
C -0.598 -1.175 -0.065
C -0.951 -2.018 -1.288
N 0.226 -2.731 -1.771
C 0.436 -0.132 -0.411
C 0.134 0.914 -1.287
C 1.081 1.873 -1.610
C 2.359 1.798 -1.053
C 3.343 2.789 -1.378
N 4.140 3.588 -1.638
C 2.679 0.758 -0.181
C 1.718 -0.196 0.130
H -2.390 2.085 0.859
H -1.747 2.248 2.585
H -0.910 0.356 3.755
H 0.050 -0.654 2.672
H -1.524 -1.215 3.214
H -2.538 -1.363 0.817
H -2.385 0.034 -0.239
H -0.155 -1.852 0.668
H -1.416 -1.370 -2.042
H -1.698 -2.758 -0.995
H -0.018 -3.340 -2.540
H 0.910 -2.075 -2.126
H -0.855 0.985 -1.720
H 0.840 2.680 -2.286
H 3.670 0.701 0.245
H 1.971 -1.007 0.800

C5 [C@@H]: H23, C6, C8 clockwise seen from C4

N[C@@](O)(S)CC(F)(F)F:

15
N[C@@](O)(S)CC(F)(F)F
N -1.653 0.264 0.690
C -0.637 -0.583 0.109
O -0.660 -1.813 0.779
S -1.154 -0.739 -1.641
C 0.818 -0.134 0.293
C 1.261 1.143 -0.377
F 2.425 1.545 0.150
F 0.392 2.152 -0.215
F 1.460 1.003 -1.689
H -1.651 1.186 0.276
H -1.483 0.354 1.683
H -1.559 -2.150 0.700
H -0.021 -1.301 -2.074
H 1.486 -0.923 -0.047
H 0.977 -0.005 1.364